Distorted molecules, calculated positions (Å) and forces (kcal/mol/Å, ±0.2). Atoms in the order of the SMILES, hydrogens last

C[Si](C)(C)[C@@H]1CC[C@H](CO)CC1

Energy above the relaxed shape: 119.9 kcal/mol

atom x y z Fx Fy Fz
C1 -0.880 -1.772 2.687 -33.8 -45.6 85.9
Si2 0.168 -1.787 1.209 33.3 33.3 -42.2
C3 -0.638 -2.840 -0.182 21.5 58.3 10.6
C4 1.923 -2.360 1.608 -24.3 -73.0 39.8
C5 0.394 0.117 0.603 -135.1 -51.1 213.2
C6 -1.006 0.672 0.440 -61.8 -64.9 -57.0
C7 -0.993 2.011 -0.023 163.1 61.8 79.0
C8 -0.078 2.260 -1.181 -15.1 139.5 -45.1
C9 -0.761 1.867 -2.544 68.2 -31.2 29.2
O10 -1.949 2.423 -2.906 -10.0 72.4 -0.7
C11 1.339 1.808 -1.005 -54.9 -60.5 46.7
C12 1.092 0.363 -0.460 212.9 -56.2 -265.7
H13 -0.918 -2.930 3.114 -1.0 60.6 -27.8
H14 -0.509 -1.228 3.676 -16.7 -16.3 -54.2
H15 -1.972 -1.507 2.464 35.4 -5.6 10.7
H16 -0.629 -3.789 0.231 -20.1 -47.8 16.6
H17 -1.587 -2.397 -0.476 -4.4 -11.7 3.6
H18 -0.007 -2.921 -1.046 9.2 6.9 -11.4
H19 2.542 -2.399 0.735 10.8 1.0 -8.2
H20 2.352 -1.763 2.397 6.4 11.2 0.5
H21 1.935 -3.481 2.120 -3.4 59.3 -34.0
H22 0.849 0.665 1.520 -15.3 -16.0 -22.6
H23 -1.609 0.612 1.312 -13.5 -10.4 17.8
H24 -1.674 0.202 -0.522 41.1 -2.4 60.6
H25 -0.474 2.660 0.897 -26.2 -27.5 -44.2
H26 -1.820 2.488 -0.181 -121.2 51.0 -20.5
H27 -0.027 3.531 -1.205 -5.1 -66.4 -5.9
H28 -0.905 0.830 -2.429 -17.2 -33.7 -0.6
H29 0.008 1.869 -3.313 3.6 15.8 -9.9
H30 -1.759 3.408 -2.970 -16.2 -41.0 0.9
H31 1.954 1.828 -1.853 15.5 -0.6 -27.1
H32 1.840 2.186 -0.145 6.9 33.6 10.2
H33 2.190 -0.104 -0.345 -42.2 19.8 -4.3
H34 0.754 -0.327 -1.461 9.3 37.1 56.0

C=CCO/C=C/CCl

Energy above the relaxed shape: 8.0 kcal/mol

atom x y z Fx Fy Fz
C1 2.279 -2.308 -0.828 -15.8 11.7 21.7
C2 1.634 -1.396 -1.539 -16.8 41.1 8.7
C3 0.636 -0.334 -0.979 27.9 -55.2 5.8
O4 0.449 -0.621 0.426 37.7 -26.5 -45.5
C5 -0.384 0.144 1.049 -48.3 60.0 -26.4
C6 -1.125 1.150 0.535 6.7 8.0 -20.6
C7 -2.039 1.957 1.378 4.7 30.3 -13.3
Cl8 -3.759 1.732 0.887 -1.4 -0.7 0.1
H9 2.141 -2.407 0.247 -1.0 1.1 -7.2
H10 2.951 -2.959 -1.302 17.5 -17.9 -11.7
H11 1.833 -1.274 -2.598 -1.9 -3.1 -0.2
H12 -0.279 -0.472 -1.535 -13.5 2.7 2.1
H13 0.981 0.677 -1.115 6.8 8.9 0.4
H14 -0.496 -0.062 2.050 0.0 -16.4 50.1
H15 -1.071 1.445 -0.535 -1.1 -8.1 21.4
H16 -1.979 1.695 2.410 0.4 -6.4 16.0
H17 -1.869 3.071 1.303 -2.0 -29.4 -1.4